## Computed hydrogenation of the C=O bond with [H][H] by substituent (gas phase, 298.15 K, ±0.6 kcal/mol)

| substituent | molecule | product | reaction enthalpy (kcal/mol) |
| --- | --- | --- | --- |
| chloromethyl | O=C(CO)C(O)CCl | OCC(O)C(O)CCl | -17.1 |
| acetamido | CC(=O)NC(O)C(=O)CO | CC(=O)NC(O)C(O)CO | -16.7 |
| 4-(trifluoromethyl)phenyl | O=C(CO)C(O)c1ccc(C(F)(F)F)cc1 | OCC(O)C(O)c1ccc(C(F)(F)F)cc1 | -16.3 |
| methylthio | CSC(O)C(=O)CO | CSC(O)C(O)CO | -16.0 |
| isopropyl | CC(C)C(O)C(=O)CO | CC(C)C(O)C(O)CO | -14.6 |